# Conformers of O=C(/C=C/CF)OCC(F)F, computed (isolated molecules, atoms numbered as in the SMILES, hydrogens last, ±0.4 kJ/mol)

| conformer | shape | energy above the lowest (kJ/mol) |
| --- | --- | --- |
| 1 | O1-C2-C3-C4 1°; C3-C4-C5-F6 1°; O1-C2-O7-C8 2°; C2-O7-C8-C9 -79°; O7-C8-C9-F10 -179° | 0.00 |
| 2 | O1-C2-C3-C4 -179°; C3-C4-C5-F6 0°; O1-C2-O7-C8 -2°; C2-O7-C8-C9 80°; O7-C8-C9-F10 61° | 2.60 |
| 3 | O1-C2-C3-C4 175°; C3-C4-C5-F6 -1°; O1-C2-O7-C8 -2°; C2-O7-C8-C9 174°; O7-C8-C9-F10 -176° | 4.84 |
| 4 | O1-C2-C3-C4 2°; C3-C4-C5-F6 -128°; O1-C2-O7-C8 1°; C2-O7-C8-C9 -79°; O7-C8-C9-F10 -61° | 5.38 |
| 5 | O1-C2-C3-C4 0°; C3-C4-C5-F6 0°; O1-C2-O7-C8 0°; C2-O7-C8-C9 180°; O7-C8-C9-F10 59° | 6.08 |